One bond to hydrogen stretched or pressed, computed positions (Å) and forces (eV/Å, ±0.009). Atoms in the order of the SMILES, hydrogens last

molecule	bond	relaxed length (Å)	length (Å)	force on H, away from its neighbour (eV/Å)	energy above the relaxed shape (eV)
N[C@H](CCO)c1ccncc1	C4–H17	1.09	1.30	-3.72	0.50
C=C/C=C(/C(=O)Oc1ccccc1)[S@](C)=O	C10–H22	1.08	1.19	-2.80	0.17
CN(C)[C@H]1CC[C@@H]([S@](C)=O)C1	C9–H24	1.09	1.42	-4.62	1.02
C(=C/C=C\c1ccco1)/C=C\c1ccncc1	C17–H30	1.08	1.19	-2.77	0.17
C[Si](C)(C)CC(=S)CN	C1–H10	1.09	1.20	-2.62	0.16
C=C(/C=C/c1ccccc1)[Si](C)(C)C	C12–H25	1.08	1.41	-4.47	0.99

N[C@H](CCO)c1ccncc1

23
positions, forces
N 1.65 0.82 -1.04 0.04 0.02 0.03
C 0.42 1.11 -0.29 -0.02 0.03 -0.01
C 0.75 1.22 1.21 -0.14 -0.22 -0.06
C 1.29 -0.05 1.84 -1.78 -2.39 -0.48
O 2.56 -0.42 1.33 -0.37 0.02 0.14
C -0.61 0.04 -0.55 -0.07 -0.01 -0.03
C -1.97 0.34 -0.41 0.04 0.01 -0.01
C -2.91 -0.66 -0.62 0.03 0.00 0.01
N -2.60 -1.92 -0.96 0.01 -0.02 0.00
C -1.30 -2.19 -1.09 0.00 0.04 0.01
C -0.28 -1.26 -0.90 0.00 -0.01 -0.02
H 2.30 1.58 -0.92 -0.02 -0.02 -0.01
H 1.45 0.74 -2.03 0.00 -0.01 -0.01
H -0.02 2.06 -0.60 0.01 -0.02 0.01
H -0.16 1.52 1.73 0.01 -0.02 0.00
H 1.47 2.03 1.34 0.03 -0.03 0.02
H 0.43 -1.02 1.69 2.40 2.80 0.49
H 1.42 0.11 2.91 -0.12 -0.20 -0.03
H 2.50 -0.33 0.37 -0.01 0.01 -0.03
H -2.29 1.33 -0.15 0.00 0.00 0.00
H -3.96 -0.45 -0.52 -0.01 0.01 0.00
H -1.05 -3.21 -1.36 0.00 -0.01 0.00
H 0.75 -1.56 -1.02 0.00 0.00 0.00

C=C/C=C(/C(=O)Oc1ccccc1)[S@](C)=O

28
positions, forces
C 2.13 -3.68 -1.72 0.03 -0.03 -0.02
C 0.89 -3.36 -1.34 0.00 -0.01 0.00
C 0.58 -2.01 -0.92 -0.01 0.00 0.00
C -0.58 -1.50 -0.47 -0.02 0.02 0.01
C -0.72 -0.08 -0.09 0.01 -0.03 0.00
O -1.74 0.39 0.35 -0.02 0.02 0.01
O 0.41 0.64 -0.29 0.01 0.01 0.00
C 0.40 1.98 0.07 0.01 -0.01 0.01
C -0.45 2.88 -0.55 -0.10 0.06 -0.09
C -0.38 4.22 -0.19 -1.59 1.71 -1.13
C 0.55 4.65 0.76 -0.04 0.10 -0.01
C 1.40 3.73 1.36 -0.04 -0.02 -0.04
C 1.33 2.39 1.02 0.04 -0.01 0.04
S -2.15 -2.37 -0.38 -0.01 0.00 -0.01
C -2.23 -2.47 1.42 0.00 -0.03 0.02
O -1.96 -3.76 -0.85 0.00 0.01 0.00
H 2.92 -2.94 -1.72 0.00 0.00 0.00
H 2.39 -4.68 -2.04 -0.01 0.02 0.01
H 0.09 -4.10 -1.33 0.00 0.01 0.00
H 1.41 -1.31 -0.98 0.01 0.01 0.00
H -1.17 2.54 -1.28 0.01 -0.01 0.01
H -1.11 5.01 -0.71 1.72 -1.85 1.21
H 0.60 5.70 1.03 0.00 0.00 0.00
H 2.12 4.06 2.09 0.00 0.00 0.00
H 1.98 1.65 1.47 -0.01 0.01 -0.01
H -1.36 -3.04 1.76 0.00 0.00 0.00
H -2.25 -1.47 1.84 -0.01 0.01 0.00
H -3.15 -3.01 1.65 0.02 0.02 -0.01

CN(C)[C@H]1CC[C@@H]([S@](C)=O)C1

28
positions, forces
C 2.32 1.51 -0.12 0.00 0.02 -0.02
N 1.09 1.40 -0.88 0.00 -0.01 -0.01
C 0.77 2.68 -1.48 -0.01 -0.01 0.01
C 0.00 0.92 -0.05 0.02 0.03 0.00
C -1.31 0.71 -0.80 0.00 0.00 -0.02
C -2.14 -0.12 0.18 -0.01 -0.02 0.00
C -1.12 -1.03 0.89 0.07 0.00 0.03
S -1.35 -2.73 0.30 0.00 -0.28 -0.12
C -0.03 -3.49 1.25 -0.16 -3.73 -0.93
O -0.91 -2.76 -1.12 -0.03 0.04 0.04
C 0.27 -0.47 0.54 0.03 -0.01 0.01
H 3.11 1.91 -0.76 -0.01 -0.01 0.01
H 2.21 2.19 0.75 0.00 0.01 0.01
H 2.64 0.54 0.25 0.00 -0.02 0.01
H -0.09 2.59 -2.14 -0.01 0.00 -0.01
H 1.62 3.02 -2.07 0.01 0.00 0.00
H 0.55 3.45 -0.72 0.00 0.01 0.00
H -0.18 1.64 0.78 0.00 0.00 0.00
H -1.10 0.13 -1.70 -0.01 0.01 0.00
H -1.81 1.64 -1.08 0.00 -0.02 0.01
H -2.62 0.53 0.91 0.00 -0.01 0.00
H -2.93 -0.69 -0.32 0.00 0.00 0.00
H -1.30 -1.08 1.96 -0.01 0.01 0.01
H -0.04 -4.87 0.92 0.05 4.49 1.07
H -0.23 -3.36 2.31 -0.01 -0.26 -0.01
H 0.92 -3.05 0.96 0.07 -0.26 -0.09
H 0.93 -0.46 1.40 -0.01 0.01 -0.01
H 0.72 -1.07 -0.25 0.00 0.01 0.00

C(=C/C=C\c1ccco1)/C=C\c1ccncc1

30
positions, forces
C 0.47 0.17 -0.18 0.01 0.03 0.03
C -0.64 0.45 0.55 0.03 -0.01 0.00
C -0.63 0.97 1.90 0.05 -0.01 0.01
C -1.71 1.27 2.66 -0.01 0.01 0.00
C -3.11 1.18 2.36 -0.02 0.01 0.03
C -4.20 1.49 3.13 0.01 0.00 0.01
C -5.36 1.22 2.35 -0.02 0.00 0.01
C -4.90 0.76 1.16 0.01 -0.01 -0.01
O -3.54 0.72 1.14 -0.01 -0.01 -0.03
C 1.84 0.41 0.23 -0.03 -0.01 0.01
C 2.95 0.02 -0.42 0.01 0.01 0.00
C 3.02 -0.83 -1.62 0.08 0.10 0.04
C 2.19 -1.93 -1.83 -0.02 -0.05 -0.04
C 2.33 -2.68 -2.99 0.02 0.03 0.02
N 3.23 -2.42 -3.94 -0.04 -0.02 0.04
C 4.03 -1.37 -3.73 0.10 0.11 0.00
C 3.97 -0.57 -2.60 1.61 1.94 0.26
H 0.33 -0.24 -1.17 -0.01 -0.01 -0.01
H -1.60 0.26 0.10 -0.01 0.00 -0.01
H 0.33 1.12 2.37 -0.03 0.00 -0.01
H -1.53 1.65 3.66 0.00 0.00 0.01
H -4.15 1.88 4.14 0.00 -0.01 -0.02
H -6.39 1.34 2.63 0.01 0.00 0.00
H -5.39 0.42 0.26 0.00 0.00 0.01
H 1.99 1.02 1.12 0.00 -0.01 -0.01
H 3.90 0.37 -0.05 0.00 0.00 -0.01
H 1.46 -2.22 -1.08 0.02 0.02 -0.01
H 1.69 -3.54 -3.16 -0.01 -0.01 0.00
H 4.76 -1.17 -4.50 0.01 0.00 -0.01
H 4.73 0.34 -2.48 -1.76 -2.12 -0.27

C[Si](C)(C)CC(=S)CN

24
positions, forces
C 2.53 0.51 1.26 -0.75 1.72 1.40
Si 1.11 -0.29 0.36 -0.09 0.06 0.04
C -0.14 -0.96 1.57 0.01 0.00 -0.02
C 1.72 -1.65 -0.75 0.00 0.01 0.01
C 0.30 1.07 -0.71 0.01 0.00 -0.02
C -1.00 0.62 -1.26 0.00 0.00 -0.01
S -1.13 -0.23 -2.65 0.00 0.00 0.01
C -2.20 1.00 -0.44 0.02 0.01 0.01
N -3.35 0.15 -0.65 0.02 -0.01 -0.02
H 2.15 1.39 1.99 0.84 -1.91 -1.58
H 3.25 0.94 0.56 -0.03 0.07 0.06
H 3.06 -0.22 1.87 -0.02 0.06 0.08
H -0.48 -0.19 2.27 0.00 0.01 0.00
H 0.30 -1.76 2.16 0.00 -0.01 0.01
H -1.02 -1.36 1.07 0.00 0.00 0.00
H 0.91 -2.11 -1.31 0.00 0.01 0.01
H 2.21 -2.43 -0.16 0.00 -0.01 0.00
H 2.45 -1.27 -1.47 0.01 0.00 -0.01
H 1.01 1.31 -1.50 -0.01 -0.01 0.01
H 0.16 1.95 -0.07 0.01 0.00 0.01
H -1.91 0.98 0.62 0.00 0.00 -0.01
H -2.37 2.06 -0.68 -0.01 0.00 0.00
H -3.40 -0.11 -1.62 0.00 0.00 0.00
H -4.20 0.64 -0.41 -0.02 0.01 0.01

C=C(/C=C/c1ccccc1)[Si](C)(C)C

32
positions, forces
C 0.59 -3.01 -0.71 0.00 0.02 -0.02
C 0.36 -1.68 -0.71 -0.01 -0.01 -0.02
C 0.15 -1.03 0.59 0.00 0.00 0.03
C -0.11 0.27 0.79 0.00 -0.03 0.02
C -0.32 0.93 2.08 0.00 -0.01 0.00
C -0.21 0.26 3.30 0.00 0.01 0.01
C -0.43 0.93 4.50 -0.01 0.01 -0.02
C -0.77 2.29 4.50 0.00 0.00 0.01
C -0.89 2.96 3.29 0.01 -0.01 -0.02
C -0.66 2.29 2.09 -0.01 0.03 -0.02
Si 0.32 -0.74 -2.34 0.19 -0.23 0.02
C 1.65 0.57 -2.37 3.27 -1.57 0.42
C -1.37 0.03 -2.60 0.06 0.08 0.01
C 0.64 -1.95 -3.73 0.00 0.01 0.00
H 0.76 -3.56 -1.63 0.00 0.01 0.01
H 0.62 -3.58 0.21 0.00 0.00 0.00
H 0.20 -1.70 1.45 0.00 0.02 -0.02
H -0.17 0.93 -0.07 0.00 0.01 -0.01
H 0.06 -0.78 3.33 0.00 -0.01 0.00
H -0.34 0.40 5.43 0.01 -0.01 0.01
H -0.94 2.80 5.43 0.00 0.00 0.00
H -1.15 4.01 3.27 0.00 0.00 0.00
H -0.75 2.82 1.15 0.00 -0.01 0.01
H 1.63 1.10 -3.33 0.28 -0.08 -0.02
H 2.93 -0.01 -2.22 -4.04 1.86 -0.48
H 1.52 1.31 -1.58 0.28 -0.09 0.06
H -2.14 -0.74 -2.56 0.01 -0.02 0.00
H -1.41 0.50 -3.58 -0.01 0.00 -0.01
H -1.61 0.78 -1.85 -0.01 0.00 0.00
H 0.64 -1.41 -4.68 0.00 0.00 0.00
H -0.12 -2.72 -3.78 -0.02 -0.01 0.00
H 1.62 -2.43 -3.62 0.00 0.02 0.01